# Conformers (computed, gas phase, atoms numbered as in the SMILES, hydrogens last, machine-learned potential, ±0.1 kcal/mol)

## CCc1nc(C(=O)O)cc(C(F)(F)F)n1

conformer	shape	ΔE (kcal/mol)
1	C1-C2-C3-N4 104°; N4-C5-C6-O7 180°; C5-C6-O8-H21 0°; C9-C10-C11-F12 -121°; hydrogen bond O8-H···N4 2.01 Å	0.00
2	C1-C2-C3-N4 -90°; N4-C5-C6-O7 178°; C5-C6-O8-H21 180°; C9-C10-C11-F12 -120°	2.68
3	C1-C2-C3-N4 -150°; N4-C5-C6-O7 -179°; C5-C6-O8-H21 -180°; C9-C10-C11-F12 179°	4.00
4	C1-C2-C3-N4 89°; N4-C5-C6-O7 0°; C5-C6-O8-H21 -180°; C9-C10-C11-F12 55°	4.60

## CCc1nc(N)cc(NC(C)=O)n1

conformer	shape	ΔE (kcal/mol)
1	C1-C2-C3-N4 -88°; N4-C5-N6-H19 15°; C7-C8-N9-C10 1°; C8-N9-C10-C11 178°	0.00
2	C1-C2-C3-N4 94°; N4-C5-N6-H19 16°; C7-C8-N9-C10 180°; C8-N9-C10-C11 1°	3.85
3	C1-C2-C3-N4 -102°; N4-C5-N6-H19 15°; C7-C8-N9-C10 180°; C8-N9-C10-C11 0°	3.87
4	C1-C2-C3-N4 -99°; N4-C5-N6-H19 161°; C7-C8-N9-C10 -2°; C8-N9-C10-C11 -1°	4.76

## CCc1nc(SC)cc([N+](=O)[O-])n1

conformer	shape	ΔE (kcal/mol)
1	C1-C2-C3-N4 -88°; N4-C5-S6-C7 1°; C8-C9-N10-O11 179°	0.00
2	C1-C2-C3-N4 -78°; N4-C5-S6-C7 1°; C8-C9-N10-O11 175°	0.03
3	C1-C2-C3-N4 95°; N4-C5-S6-C7 0°; C8-C9-N10-O11 10°	0.03
4	C1-C2-C3-N4 -111°; N4-C5-S6-C7 0°; C8-C9-N10-O11 174°	0.08